Enthalpies of homolysis (calculated, isolated molecules, 298.15 K, ±0.5 kcal/mol):

**CSC(C)(C)CF**

bond  radicals formed                        enthalpy of homolysis (kcal/mol)
C-S   C[S] + C[C](C)CF                       70.8
C-S   [CH3] (methyl radical) + CC(C)([S])CF  73.4
C-C   CS[C](C)CF + [CH3] (methyl radical)    82.4
C-C   CS[C](C)C + [CH2]F                     84.9
C-H   [CH2]SC(C)(C)CF + [H] (hydrogen atom)  93.7
C-H   CSC(C)(C)[CH]F + [H] (hydrogen atom)   99.6
C-H   [CH2]C(C)(CF)SC + [H] (hydrogen atom)  101.1
C-F   [CH2]C(C)(C)SC + [F] (fluorine atom)   112.0

**N#CCC=CC1CC1**

bond  radicals formed                        enthalpy of homolysis (kcal/mol)
C-H   N#C[CH]C=CC1CC1 + [H] (hydrogen atom)  78.3
C-C   [CH2]C#N + [CH]=CC1CC1                 93.5
C-H   N#CCC=C[C]1CC1 + [H] (hydrogen atom)   95.5
C-C   [C]#N + [CH2]C=CC1CC1                  103.9
C-H   N#CCC=[C]C1CC1 + [H] (hydrogen atom)   107.3
C-H   N#CCC=CC1[CH]C1 + [H] (hydrogen atom)  108.7
C-H   N#CC[C]=CC1CC1 + [H] (hydrogen atom)   110.5
C-C   [CH]=CCC#N + [CH]1CC1                  111.4

**CC(=O)Oc1cc(C(N)=O)ccn1**

bond  radicals formed                                    enthalpy of homolysis (kcal/mol)
C-O   C[C]=O (acetyl radical) + NC(=O)c1ccnc([O])c1      81.2
C-C   [CH3] (methyl radical) + NC(=O)c1ccnc(O[C]=O)c1    93.3
C-H   [CH2]C(=O)Oc1cc(C(N)=O)ccn1 + [H] (hydrogen atom)  98.5
C-O   CC([O])=O + NC(=O)c1c[c]ncc1                       99.0
C-C   CC(=O)Oc1c[c]ccn1 + N[C]=O                         99.9
C-N   CC(=O)Oc1cc([C]=O)ccn1 + [NH2] (amino radical)     100.3
C-H   CC(=O)Oc1cc(C(N)=O)c[c]n1 + [H] (hydrogen atom)    108.9
C-H   CC(=O)Oc1[c]c(C(N)=O)ccn1 + [H] (hydrogen atom)    111.3
N-H   CC(=O)Oc1cc(C([NH])=O)ccn1 + [H] (hydrogen atom)   111.9
C-H   CC(=O)Oc1cc(C(N)=O)[c]cn1 + [H] (hydrogen atom)    113.4

**CSSC[Si](C)(C)C**

bond  radicals formed                            enthalpy of homolysis (kcal/mol)
C-S   CS[S] + [CH2][Si](C)(C)C                   57.7
C-S   [CH3] (methyl radical) + C[Si](C)(C)CS[S]  58.0
S-S   C[S] + C[Si](C)(C)C[S]                     61.6
C-Si  [CH2]SSC + C[Si](C)C                       86.2
C-H   CSS[CH][Si](C)(C)C + [H] (hydrogen atom)   90.7
C-Si  CSSC[Si](C)C + [CH3] (methyl radical)      92.4
C-H   [CH2]SSC[Si](C)(C)C + [H] (hydrogen atom)  95.0
C-H   [CH2][Si](C)(C)CSSC + [H] (hydrogen atom)  101.2

**CN=C(Cc1ccco1)Oc1ccccc1**

bond  radicals formed                                    enthalpy of homolysis (kcal/mol)
C-O   CN=[C]Cc1ccco1 + [O]c1ccccc1 (phenoxy radical)     72.9
C-C   CN=[C]Oc1ccccc1 + [CH2]c1ccco1                     76.6
C-N   [CH3] (methyl radical) + [N]=C(Cc1ccco1)Oc1ccccc1  80.0
C-H   CN=C([CH]c1ccco1)Oc1ccccc1 + [H] (hydrogen atom)   84.2
C-O   CN=C([O])Cc1ccco1 + [c]1ccccc1 (phenyl radical)    85.4
C-H   [CH2]N=C(Cc1ccco1)Oc1ccccc1 + [H] (hydrogen atom)  89.1
C-C   [CH2]C(=NC)Oc1ccccc1 + [c]1ccco1                   103.3
C-H   CN=C(Cc1ccco1)Oc1c[c]ccc1 + [H] (hydrogen atom)    112.8
C-H   CN=C(Cc1ccco1)Oc1cc[c]cc1 + [H] (hydrogen atom)    113.4
C-H   CN=C(Cc1ccco1)Oc1[c]cccc1 + [H] (hydrogen atom)    114.1
C-H   CN=C(Cc1c[c]co1)Oc1ccccc1 + [H] (hydrogen atom)    119.7
C-H   CN=C(Cc1cc[c]o1)Oc1ccccc1 + [H] (hydrogen atom)    119.9
C-H   CN=C(Cc1[c]cco1)Oc1ccccc1 + [H] (hydrogen atom)    120.4

**N#CCC(=O)CCC(=O)O**

bond  radicals formed                             enthalpy of homolysis (kcal/mol)
C-C   [CH2]C#N + O=[C]CCC(=O)O                    76.8
C-C   [CH2]C(=O)CC#N + [CH2]C(=O)O                81.8
C-C   N#CC[C]=O + [CH2]CC(=O)O                    88.4
C-H   N#C[CH]C(=O)CCC(=O)O + [H] (hydrogen atom)  90.0
C-H   N#CCC(=O)[CH]CC(=O)O + [H] (hydrogen atom)  94.2
C-C   [CH2]CC(=O)CC#N + O=[C]O                    94.6
C-H   N#CCC(=O)C[CH]C(=O)O + [H] (hydrogen atom)  96.8
C-O   N#CCC(=O)CC[C]=O + [OH] (hydroxyl radical)  110.7
O-H   N#CCC(=O)CCC([O])=O + [H] (hydrogen atom)   111.3
C-C   [C]#N + [CH2]C(=O)CCC(=O)O                  113.4